# Heats of reaction (calculated, isolated molecules, 298.15 K, ±3 kJ/mol)

reaction	reaction enthalpy (kJ/mol)
CP(C)C1C(=O)NC1c1ccncc1 + ClCl ⇌ CP(C)C1C(=O)NC1(Cl)c1ccncc1 + Cl	-122
CP(C)C1C(=O)NC1c1ccncc1 + ClCl ⇌ CP(C)C1C(=O)NC1c1ccncc1Cl + Cl	-119
CP(C)C1C(=O)NC1c1ccncc1 + O[N+](=O)[O-] ⇌ CP(C)C1C(=O)NC1c1ccnc([N+](=O)[O-])c1 + O	-118
CP(C)C1C(=O)NC1c1ccncc1 + O[N+](=O)[O-] ⇌ CP(C)C1C(=O)NC1c1ccncc1[N+](=O)[O-] + O	-111
CP(C)C1C(=O)NC1c1ccncc1 + ClCl ⇌ CP(CCl)C1C(=O)NC1c1ccncc1 + Cl	-110
CP(C)C1C(=O)NC1c1ccncc1 + ClCl ⇌ CP(C)C1C(=O)NC1c1ccnc(Cl)c1 + Cl	-128
CC(C[SiH3])OC(=O)CC=O + NO ⇌ CC(C[SiH3])OC(=O)CC=NO + O	-58
CC(C[SiH3])OC(=O)CC=O + CO ⇌ COC(O)CC(=O)OC(C)C[SiH3]	-67
CC(C[SiH3])OC(=O)CC=O + O ⇌ CC(C[SiH3])OC(=O)CC(O)O	-48
CC(C[SiH3])OC(=O)CC=O + ClCl ⇌ O=CCC(=O)OC(C[SiH3])CCl + Cl	-114
CC(C[SiH3])OC(=O)CC=O + ClCl ⇌ CC(C[SiH3])OC(=O)C(Cl)C=O + Cl	-99
CC(C[SiH3])OC(=O)CC=O + OO ⇌ CC(C[SiH3])OC(=O)CC(=O)O + O	-370
CC(C[SiH3])OC(=O)CC=O + C#N ⇌ CC(C[SiH3])OC(=O)CC(O)C#N	-70
CC(C[SiH3])OC(=O)CC=O + C ⇌ CCOC(=O)CC=O + CC[SiH3]	28